Geometry and vibrations, calculated (gas phase, Å, at the energy minimum)

COC(=O)c1c(N(C)C)cnn1C(N)=O, C8H12N4O3:

27
COC(=O)c1c(N(C)C)cnn1C(N)=O C8H12N4O3
C 1.0639 -1.3922 -3.2827
O 0.5331 -0.4882 -2.3061
C 0.3867 -1.0193 -1.0920
O 0.8046 -2.0995 -0.7620
C -0.2944 -0.0673 -0.1816
C 0.1713 0.5466 0.9653
N 1.3938 0.3340 1.6084
C 1.5482 -1.0012 2.1821
C 1.7258 1.3635 2.5752
C -0.8405 1.4905 1.2912
N -1.8476 1.4505 0.4360
N -1.5078 0.5022 -0.4606
C -2.4482 0.0499 -1.4264
N -3.5024 0.8802 -1.5474
O -2.2557 -0.9664 -2.0482
H 2.0328 -1.7665 -2.9651
H 0.3771 -2.2235 -3.4185
H 1.1520 -0.8135 -4.1941
H 0.9050 -1.1341 3.0621
H 1.3021 -1.7546 1.4417
H 2.5853 -1.1310 2.4865
H 2.7458 1.2024 2.9175
H 1.6699 2.3453 2.1093
H 1.0656 1.3478 3.4540
H -0.8645 2.1894 2.1092
H -3.6255 1.6062 -0.8638
H -4.2764 0.5489 -2.0901

Harmonic vibrations (cm^-1): 36, 55, 75, 82, 92, 140, 148, 158, 192, 218, 243, 269, 300, 306, 328, 349, 351, 385, 427, 496, 530, 571, 598, 620, 656, 690, 744, 765, 798, 826, 869, 952, 1003, 1040, 1083, 1112, 1127, 1133, 1180, 1183, 1185, 1222, 1244, 1257, 1290, 1326, 1360, 1420, 1430, 1450, 1472, 1479, 1496, 1498, 1506, 1507, 1515, 1519, 1529, 1607, 1624, 1787, 1818, 2961, 2972, 3068, 3087, 3094, 3134, 3154, 3169, 3185, 3260, 3597, 3743
Zero-point energy: 563 kJ/mol
Entropy at 298.15 K (vibrations below 60 cm^-1 counted as 60): 517.4 J/(mol K)
Rotational constants (GHz): 0.804, 0.540, 0.361

O=C(O)[C@@H](O)C(=O)Cc1ccc(F)cc1, C10H9FO4:

24
O=C(O)[C@@H](O)C(=O)Cc1ccc(F)cc1 C10H9FO4
O -0.6738 -1.7766 -2.1573
C 0.0274 -2.4378 -1.4415
O 0.3553 -3.6986 -1.7000
C 0.6204 -1.8992 -0.1347
O 1.3090 -2.9116 0.5461
C 1.5704 -0.7265 -0.4035
O 2.7221 -0.8544 -0.0478
C 1.0303 0.5264 -1.0359
C -0.0039 1.1718 -0.1425
C 0.4002 1.8776 0.9905
C -0.5341 2.4612 1.8372
C -1.8759 2.3237 1.5301
F -2.7851 2.8874 2.3399
C -2.3126 1.6272 0.4185
C -1.3646 1.0477 -0.4177
H 0.9027 -3.9958 -0.9528
H -0.2184 -1.5271 0.4587
H 2.2157 -2.5769 0.6484
H 0.5752 0.2638 -1.9897
H 1.8749 1.1912 -1.2042
H 1.4549 1.9769 1.2122
H -0.2384 3.0154 2.7152
H -3.3702 1.5467 0.2172
H -1.6817 0.4874 -1.2865

Harmonic vibrations (cm^-1): 28, 44, 49, 74, 98, 150, 173, 285, 310, 333, 363, 408, 422, 425, 440, 502, 523, 580, 593, 606, 644, 657, 721, 743, 769, 781, 836, 851, 857, 905, 918, 962, 970, 986, 1036, 1101, 1121, 1169, 1180, 1201, 1222, 1235, 1269, 1281, 1318, 1323, 1335, 1347, 1406, 1420, 1452, 1469, 1553, 1644, 1658, 1761, 1837, 3059, 3076, 3138, 3181, 3195, 3218, 3219, 3625, 3647
Zero-point energy: 471 kJ/mol
Entropy at 298.15 K (vibrations below 60 cm^-1 counted as 60): 481.9 J/(mol K)
Rotational constants (GHz): 1.154, 0.325, 0.293